Conformers (computed, isolated molecules, atoms numbered as in the SMILES, hydrogens last, ±0.4 kJ/mol)

C#Cc1c(N[C@](C)(O)[P@@](C)c2ccccn2)cnc2nscc12:

| conformer | shape | energy above the lowest (kJ/mol) |
| --- | --- | --- |
| 1 | C3-C4-N5-C6 136°; C4-N5-C6-C7 -178°; N5-C6-O8-H29 -102°; N5-C6-P9-C10 -38°; C6-P9-C11-C12 -118°; hydrogen bond O8-H···N16 1.89 Å | 0.0 |
| 2 | C3-C4-N5-C6 -147°; C4-N5-C6-C7 47°; N5-C6-O8-H29 -68°; N5-C6-P9-C10 -54°; C6-P9-C11-C12 -131°; hydrogen bond O8-H···N16 1.92 Å | 9.2 |
| 3 | C3-C4-N5-C6 -145°; C4-N5-C6-C7 51°; N5-C6-O8-H29 -163°; N5-C6-P9-C10 76°; C6-P9-C11-C12 141°; hydrogen bond O8-H···N16 1.90 Å | 11.1 |
| 4 | C3-C4-N5-C6 -153°; C4-N5-C6-C7 48°; N5-C6-O8-H29 -47°; N5-C6-P9-C10 -176°; C6-P9-C11-C12 -124°; hydrogen bond N5-H···N16 2.09 Å | 11.8 |
| 5 | C3-C4-N5-C6 -99°; C4-N5-C6-C7 53°; N5-C6-O8-H29 -72°; N5-C6-P9-C10 -50°; C6-P9-C11-C12 -136°; hydrogen bond O8-H···N16 1.95 Å | 19.2 |

CC(C)(COC(=O)O)[C@H](CC#Cc1cnccn1)[C@@H]1NCN[C@@H]1Cl:

| conformer | shape | energy above the lowest (kJ/mol) |
| --- | --- | --- |
| 1 | C1-C2-C4-O5 -61°; C2-C4-O5-C6 -118°; C4-O5-C6-O7 -1°; O5-C6-O8-H33 -178°; C1-C2-C9-C10 -43°; hydrogen bond N20-H···O7 2.07 Å | 0.0 |
| 2 | C1-C2-C4-O5 -176°; C2-C4-O5-C6 -112°; C4-O5-C6-O7 -4°; O5-C6-O8-H33 180°; C1-C2-C9-C10 -153° | 12.1 |
| 3 | C1-C2-C4-O5 63°; C2-C4-O5-C6 174°; C4-O5-C6-O7 1°; O5-C6-O8-H33 0°; C1-C2-C9-C10 -50° | 19.3 |
| 4 | C1-C2-C4-O5 63°; C2-C4-O5-C6 179°; C4-O5-C6-O7 -1°; O5-C6-O8-H33 -1°; C1-C2-C9-C10 -160° | 24.7 |
| 5 | C1-C2-C4-O5 62°; C2-C4-O5-C6 106°; C4-O5-C6-O7 2°; O5-C6-O8-H33 -180°; C1-C2-C9-C10 -174° | 26.8 |